## Computed conformers (isolated molecules, atoms numbered as in the SMILES, hydrogens last, machine-learned potential, ±0.1 kcal/mol)

### CO[C@]12CC[C@@]1(C(N)=O)[C@H](C(=O)OCC(N)=O)NCN2

conformer: shape, energy above the lowest (kcal/mol)
1: C1-O2-C3-C4 -66°; C5-C6-C7-N8 -180°; C6-C7-N8-H28 173°; C6-C10-C11-O12 -146°; C10-C11-O13-C14 179°; hydrogen bond N8-H···N18 2.21 Å; hydrogen bond N16-H···O9 2.02 Å, 0.00
2: C1-O2-C3-C4 29°; C5-C6-C7-N8 180°; C6-C7-N8-H28 179°; C6-C10-C11-O12 -148°; C10-C11-O13-C14 178°; hydrogen bond N8-H···N18 2.15 Å; hydrogen bond N16-H···O9 2.00 Å, 0.40
3: C1-O2-C3-C4 29°; C5-C6-C7-N8 -175°; C6-C7-N8-H28 5°; C6-C10-C11-O12 -145°; C10-C11-O13-C14 178°; hydrogen bond N8-H···N18 2.16 Å; hydrogen bond N16-H···O9 2.00 Å, 1.11
4: C1-O2-C3-C4 -66°; C5-C6-C7-N8 -95°; C6-C7-N8-H28 -24°; C6-C10-C11-O12 -35°; C10-C11-O13-C14 177°; hydrogen bond N8-H···O2 1.91 Å, 3.96
5: C1-O2-C3-C4 -73°; C5-C6-C7-N8 -50°; C6-C7-N8-H28 -27°; C6-C10-C11-O12 -141°; C10-C11-O13-C14 178°; hydrogen bond N8-H···O2 1.98 Å, 6.51

### CO[C@]12CC[C@@]1(C(N)=O)[C@@H](C(=O)OCC(N)=O)NCN2

1: C1-O2-C3-C4 -64°; C5-C6-C7-N8 -140°; C6-C7-N8-H28 22°; C6-C10-C11-O12 -116°; C10-C11-O13-C14 175°; hydrogen bond N8-H···O2 1.92 Å, 0.00
2: C1-O2-C3-C4 -65°; C5-C6-C7-N8 177°; C6-C7-N8-H28 21°; C6-C10-C11-O12 122°; C10-C11-O13-C14 -174°; hydrogen bond N8-H···N18 2.29 Å; hydrogen bond N16-H···O12 2.09 Å, 1.37
3: C1-O2-C3-C4 35°; C5-C6-C7-N8 -8°; C6-C7-N8-H28 174°; C6-C10-C11-O12 161°; C10-C11-O13-C14 -168°; O2 on C3 axial; C4 on C3 axial; C5 on C6 axial; C7 on C6 equatorial; C11 on C10 equatorial; hydrogen bond N16-H···O9 2.05 Å, 1.98
4: C1-O2-C3-C4 27°; C5-C6-C7-N8 1°; C6-C7-N8-H28 170°; C6-C10-C11-O12 -16°; C10-C11-O13-C14 -160°; hydrogen bond N16-H···N18 2.26 Å, 2.20
5: C1-O2-C3-C4 -65°; C5-C6-C7-N8 -28°; C6-C7-N8-H28 175°; C6-C10-C11-O12 23°; C10-C11-O13-C14 174°; O2 on C3 axial; C4 on C3 axial; C5 on C6 axial; C7 on C6 equatorial; C11 on C10 equatorial; hydrogen bond N16-H···O9 2.10 Å, 2.30

### Oc1cnc(Cc2ccccc2)cn1

1: H15-O1-C2-C3 -180°; N4-C5-C6-C7 -78°; C5-C6-C7-C8 -101°, 0.00
2: H15-O1-C2-C3 180°; N4-C5-C6-C7 84°; C5-C6-C7-C8 -65°, 0.00
3: H15-O1-C2-C3 -180°; N4-C5-C6-C7 -74°; C5-C6-C7-C8 -58°, 0.49
4: H15-O1-C2-C3 1°; N4-C5-C6-C7 -89°; C5-C6-C7-C8 -115°, 4.42
5: H15-O1-C2-C3 0°; N4-C5-C6-C7 -74°; C5-C6-C7-C8 -78°, 4.60

### O=C(OCC(=O)n1cccc1)[C@H]1CSO[C@@]1(C(=O)CF)[N+](=O)[O-]

1: O1-C2-O3-C4 -3°; C2-O3-C4-C5 -76°; O3-C4-C5-O6 -3°; C4-C5-N7-C8 178°; O1-C2-C12-C13 -177°, 0.00
2: O1-C2-O3-C4 -7°; C2-O3-C4-C5 -78°; O3-C4-C5-O6 0°; C4-C5-N7-C8 178°; O1-C2-C12-C13 138°, 1.31
3: O1-C2-O3-C4 4°; C2-O3-C4-C5 169°; O3-C4-C5-O6 121°; C4-C5-N7-C8 175°; O1-C2-C12-C13 -160°, 1.46
4: O1-C2-O3-C4 10°; C2-O3-C4-C5 72°; O3-C4-C5-O6 -3°; C4-C5-N7-C8 0°; O1-C2-C12-C13 107°, 1.65
5: O1-C2-O3-C4 -6°; C2-O3-C4-C5 -76°; O3-C4-C5-O6 -3°; C4-C5-N7-C8 0°; O1-C2-C12-C13 145°, 2.19